Bond dissociation enthalpies of COCC(=O)OCC=O, calculated (gas phase, 298.15 K, ±0.5 kcal/mol)

bond  radicals formed                          bond dissociation enthalpy (kcal/mol)
C-O   COC[C]=O + [O]CC=O                       99.2
C-H   [CH2]OCC(=O)OCC=O + hydrogen atom, [H]   97.8
C-H   COCC(=O)OC[C]=O + hydrogen atom, [H]     89.7
C-C   [CH2]OC + O=[C]OCC=O                     89.7
C-H   COCC(=O)O[CH]C=O + hydrogen atom, [H]    89.4
C-H   CO[CH]C(=O)OCC=O + hydrogen atom, [H]    88.3
C-O   methyl radical, [CH3] + [O]CC(=O)OCC=O   85.5
C-C   [CH2]OC(=O)COC + formyl radical, [CH]=O  81.3
C-O   COCC([O])=O + [CH2]C=O                   81.3
C-O   methoxy radical, C[O] + [CH2]C(=O)OCC=O  79.6